Computed bond lengths and angles (isolated molecules, atoms numbered as in the SMILES, hydrogens last):

C[Si](C)(C)CC=C=O

| bond | length (Å) |
| --- | --- |
| C1-Si2 | 1.868 |
| Si2-C3 | 1.868 |
| Si2-C4 | 1.866 |
| Si2-C5 | 1.885 |
| C5-C6 | 1.513 |
| C6=C7 | 1.313 |
| C7=O8 | 1.166 |
| C1-H9 | 1.091 |
| C1-H10 | 1.091 |
| C1-H11 | 1.091 |
| C3-H12 | 1.091 |
| C3-H13 | 1.091 |
| C3-H14 | 1.091 |
| C4-H15 | 1.091 |
| C4-H16 | 1.091 |
| C4-H17 | 1.091 |
| C5-H18 | 1.094 |
| C5-H19 | 1.093 |
| C6-H20 | 1.080 |

| angle | value (degrees) |
| --- | --- |
| C1-Si2-C3 | 109.9 |
| C1-Si2-C4 | 110.1 |
| C1-Si2-C5 | 109.1 |
| C3-Si2-C4 | 110.5 |
| C3-Si2-C5 | 108.6 |
| C4-Si2-C5 | 108.6 |
| Si2-C5-C6 | 112.5 |
| C5-C6-C7 | 122.8 |
| C6-C7-O8 | 179.1 |

Cc1ccc(C(=C=O)CCc2ccccc2)cc1

| bond | length (Å) |
| --- | --- |
| C1-C2 | 1.502 |
| C2:C3 | 1.390 |
| C3:C4 | 1.393 |
| C4:C5 | 1.395 |
| C5-C6 | 1.471 |
| C6=C7 | 1.321 |
| C7=O8 | 1.163 |
| C6-C9 | 1.511 |
| C9-C10 | 1.538 |
| C10-C11 | 1.502 |
| C11:C12 | 1.395 |
| C12:C13 | 1.390 |
| C13:C14 | 1.391 |
| C14:C15 | 1.391 |
| C15:C16 | 1.391 |
| C5:C17 | 1.403 |
| C17:C18 | 1.384 |
| C18:C2 | 1.398 |
| C16:C11 | 1.395 |
| C1-H19 | 1.090 |
| C1-H20 | 1.088 |
| C1-H21 | 1.090 |
| C3-H22 | 1.083 |
| C4-H23 | 1.081 |
| C9-H24 | 1.091 |
| C9-H25 | 1.092 |
| C10-H26 | 1.090 |
| C10-H27 | 1.091 |
| C12-H28 | 1.083 |
| C13-H29 | 1.081 |
| C14-H30 | 1.081 |
| C15-H31 | 1.081 |
| C16-H32 | 1.083 |
| C17-H33 | 1.084 |
| C18-H34 | 1.083 |

| angle | value (degrees) |
| --- | --- |
| C1-C2-C3 | 121.7 |
| C1-C2-C18 | 120.7 |
| C3-C2-C18 | 117.6 |
| C2-C3-C4 | 121.5 |
| C3-C4-C5 | 120.8 |
| C4-C5-C6 | 120.7 |
| C4-C5-C17 | 117.7 |
| C6-C5-C17 | 121.6 |
| C5-C6-C7 | 119.5 |
| C5-C6-C9 | 122.9 |
| C7-C6-C9 | 117.5 |
| C6-C7-O8 | 179.1 |
| C6-C9-C10 | 113.1 |
| C9-C10-C11 | 112.0 |

Cc1ccc(C(=C=O)C[S@](C)=O)cc1

| bond | length (Å) |
| --- | --- |
| C1-C2 | 1.502 |
| C2:C3 | 1.392 |
| C3:C4 | 1.391 |
| C4:C5 | 1.397 |
| C5-C6 | 1.478 |
| C6=C7 | 1.329 |
| C7=O8 | 1.157 |
| C6-C9 | 1.496 |
| C9-S10 | 1.831 |
| S10-C11 | 1.794 |
| S10=O12 | 1.484 |
| C5:C13 | 1.400 |
| C13:C14 | 1.387 |
| C14:C2 | 1.395 |
| C1-H15 | 1.088 |
| C1-H16 | 1.091 |
| C1-H17 | 1.089 |
| C3-H18 | 1.083 |
| C4-H19 | 1.081 |
| C9-H20 | 1.089 |
| C9-H21 | 1.088 |
| C11-H22 | 1.087 |
| C11-H23 | 1.088 |
| C11-H24 | 1.089 |
| C13-H25 | 1.083 |
| C14-H26 | 1.083 |

| angle | value (degrees) |
| --- | --- |
| C1-C2-C3 | 121.3 |
| C1-C2-C14 | 121.0 |
| C3-C2-C14 | 117.6 |
| C2-C3-C4 | 121.5 |
| C3-C4-C5 | 120.8 |
| C4-C5-C6 | 121.1 |
| C4-C5-C13 | 117.7 |
| C6-C5-C13 | 121.1 |
| C5-C6-C7 | 118.1 |
| C5-C6-C9 | 123.5 |
| C7-C6-C9 | 118.1 |
| C6-C7-O8 | 176.0 |
| C6-C9-S10 | 112.2 |
| C9-S10-C11 | 97.7 |